## Computed bond lengths and angles of CN(C)[C@@H]1CC[C@@H](NS(=O)(=O)c2nnc(O)n2CO)[C@@H](CO)[C@H]1S (gas phase, atoms numbered as in the SMILES, hydrogens last)

{"bond": "C1-N2", "length_angstrom": 1.454}
{"bond": "N2-C3", "length_angstrom": 1.451}
{"bond": "N2-C4", "length_angstrom": 1.462}
{"bond": "C4-C5", "length_angstrom": 1.535}
{"bond": "C5-C6", "length_angstrom": 1.525}
{"bond": "C6-C7", "length_angstrom": 1.522}
{"bond": "C7-N8", "length_angstrom": 1.473}
{"bond": "N8-S9", "length_angstrom": 1.615}
{"bond": "S9=O10", "length_angstrom": 1.433}
{"bond": "S9=O11", "length_angstrom": 1.416}
{"bond": "S9-C12", "length_angstrom": 1.759}
{"bond": "C12:N13", "length_angstrom": 1.305}
{"bond": "N13:N14", "length_angstrom": 1.383}
{"bond": "N14:C15", "length_angstrom": 1.305}
{"bond": "C15-O16", "length_angstrom": 1.331}
{"bond": "C15:N17", "length_angstrom": 1.353}
{"bond": "N17-C18", "length_angstrom": 1.466}
{"bond": "C18-O19", "length_angstrom": 1.384}
{"bond": "C7-C20", "length_angstrom": 1.538}
{"bond": "C20-C21", "length_angstrom": 1.524}
{"bond": "C21-O22", "length_angstrom": 1.437}
{"bond": "C20-C23", "length_angstrom": 1.539}
{"bond": "C23-S24", "length_angstrom": 1.822}
{"bond": "C23-C4", "length_angstrom": 1.536}
{"bond": "N17:C12", "length_angstrom": 1.376}

{"angle": "C1-N2-C3", "value_degrees": 110.9}
{"angle": "C1-N2-C4", "value_degrees": 114.7}
{"angle": "C3-N2-C4", "value_degrees": 112.5}
{"angle": "N2-C4-C5", "value_degrees": 114.8}
{"angle": "N2-C4-C23", "value_degrees": 111.7}
{"angle": "C5-C4-C23", "value_degrees": 108.6}
{"angle": "C4-C5-C6", "value_degrees": 112.1}
{"angle": "C5-C6-C7", "value_degrees": 110.3}
{"angle": "C6-C7-N8", "value_degrees": 110.6}
{"angle": "C6-C7-C20", "value_degrees": 112.0}
{"angle": "N8-C7-C20", "value_degrees": 111.9}
{"angle": "C7-N8-S9", "value_degrees": 117.5}
{"angle": "N8-S9-O10", "value_degrees": 106.2}
{"angle": "N8-S9-O11", "value_degrees": 108.9}